# Geometry (computed, gas phase, Å, at the energy minimum)

26
C9H14BrNO
H -0.319 -1.885 1.172
H -0.545 -1.814 -1.392
H 2.400 1.768 -0.230
C 0.472 0.080 -1.364
C 0.629 0.042 1.148
H 4.083 -0.794 -0.222
H 4.690 0.951 -0.266
H 1.724 -1.226 -0.199
H 1.005 -0.150 -2.287
C -0.802 -0.756 -1.294
H -3.997 -0.075 0.732
C -2.240 0.777 0.113
H 1.271 -0.200 1.994
C -1.572 -0.589 0.028
H -2.351 -1.353 0.073
H 0.211 1.138 -1.383
Br -1.531 -0.635 2.902
C 2.598 0.700 -0.216
H -4.019 1.627 0.534
O -1.638 1.822 -0.050
N -3.585 0.744 0.326
C 1.391 -0.182 -0.168
H 0.336 1.090 1.229
C 3.857 0.264 -0.236
H -1.463 -0.511 -2.126
C -0.606 -0.834 1.183
SMILES: C=C[C@@H]1CC[C@H](C(N)=O)[C@H](Br)C1

25
C9H15Cl
Cl -0.808 -1.533 -2.471
H 1.279 1.560 0.415
H -1.963 3.229 -0.413
H -0.109 -3.027 0.650
C 0.693 -2.564 0.083
H 1.764 -4.366 -0.115
H -1.581 -1.149 -0.304
C 1.716 -3.308 -0.331
H -0.108 1.127 -1.690
C -0.859 1.500 0.291
H 0.480 1.668 1.976
H -0.181 -0.716 1.837
C -0.739 -0.736 -0.861
H -1.687 1.141 0.914
H -1.852 0.957 -1.558
C 0.614 -0.335 1.187
C 0.445 1.167 1.006
H -0.211 3.384 -0.538
C -1.021 2.998 0.083
H 1.392 -0.754 -0.779
C 0.563 -1.091 -0.149
H -0.998 3.531 1.034
H 2.526 -2.878 -0.905
H 1.559 -0.565 1.680
C -0.911 0.760 -1.043
SMILES: C=C[C@@H]1CC[C@@H](C)C[C@H]1Cl

25
C9H15Cl
C -0.355 1.629 -0.562
C 0.081 -0.991 2.240
C -0.678 -1.440 3.237
C -0.600 -0.658 -1.536
H -0.243 -1.896 4.114
C -0.037 0.744 -1.770
C 1.455 0.721 -2.094
C -0.109 -1.263 -0.226
H 0.087 2.619 -0.684
H -1.530 -0.275 1.058
H -1.692 -0.601 -1.507
H 2.048 0.299 -1.283
Cl -0.304 2.118 2.094
H -0.559 -2.244 -0.067
H 0.972 -1.421 -0.261
H -1.436 1.766 -0.483
C -0.443 -0.374 0.982
H 1.643 0.122 -2.984
C 0.135 1.018 0.741
H -0.550 1.177 -2.632
H -0.338 -1.310 -2.371
H 1.162 -1.086 2.307
H 1.223 0.970 0.764
H 1.823 1.729 -2.281
H -1.756 -1.352 3.203
SMILES: C=C[C@@H]1CC[C@H](C)C[C@H]1Cl

27
C10H13F3O
C 1.865 -1.408 -0.920
H -1.854 1.732 1.390
H 2.032 1.304 -0.372
H -2.219 -0.728 1.148
C -0.342 -1.145 0.228
C -1.026 1.034 1.255
C 1.297 0.796 0.262
H -0.667 -2.019 -0.336
C 2.064 0.443 1.521
C 0.124 1.736 0.538
C -1.516 -0.203 0.494
F 1.411 -2.260 -1.849
O 1.786 0.859 2.621
C -2.227 -0.386 -1.943
H -1.564 -1.212 -2.161
H -0.694 0.734 2.248
C 0.786 -0.430 -0.518
F 2.308 -2.155 0.103
H -0.226 2.132 -0.419
H -2.857 -0.041 -2.750
H -2.983 1.008 -0.597
H 0.399 -0.051 -1.465
H 2.948 -0.201 1.382
C -2.288 0.185 -0.740
F 2.935 -0.791 -1.442
H 0.037 -1.509 1.185
H 0.471 2.577 1.136
SMILES: C=C[C@@H]1CC[C@@H](C=O)[C@@H](C(F)(F)F)C1

27
C10H13F3O
H -1.782 0.218 0.920
H -2.527 -0.987 -1.681
H -0.381 0.982 -2.629
C 2.186 1.237 0.109
C -1.348 0.515 -2.503
C 0.099 1.404 2.336
F 2.609 1.612 -1.106
C -0.475 -1.337 -0.993
H -2.178 0.963 -3.028
H -0.312 -2.270 -1.542
F 3.115 0.417 0.614
H -1.952 -2.186 0.338
O 0.348 1.409 3.515
H -1.385 -0.780 2.313
C -1.526 -0.571 -1.751
H -0.378 2.279 1.854
H 1.228 -0.327 -1.870
H 1.603 -1.334 -0.487
H 0.157 1.347 -0.377
C 0.822 0.589 0.044
F 2.178 2.338 0.874
C -1.049 -0.492 1.316
C 0.313 0.210 1.438
H -0.289 -2.441 0.844
C -0.973 -1.710 0.407
C 0.873 -0.627 -0.885
H 1.021 -0.459 1.931
SMILES: C=C[C@@H]1CC[C@H](C=O)[C@@H](C(F)(F)F)C1

27
C10H13F3O
C 0.713 1.572 -0.337
H -1.478 -0.048 1.426
H -1.565 -0.969 -0.889
H -0.722 -0.864 -3.075
H 0.192 -1.074 -0.910
C -0.667 0.185 -3.331
C -0.928 -2.046 1.469
H 1.724 1.824 1.548
H 0.754 2.630 -0.603
H -0.671 0.433 -4.382
H -0.024 2.004 1.638
H 0.533 -0.060 2.725
H 1.583 1.094 -0.791
F -0.141 -2.951 0.869
C -0.653 -0.518 -0.496
H 1.870 -1.887 1.699
F -2.192 -2.387 1.186
C 0.781 1.424 1.179
H -0.537 2.175 -2.730
O 2.876 -0.396 0.820
C -0.595 1.141 -2.406
F -0.766 -2.203 2.791
C 1.887 -0.842 1.350
C -0.641 -0.628 1.028
H -1.417 1.474 -0.492
C -0.556 0.943 -0.920
C 0.640 -0.027 1.635
SMILES: C=C[C@@H]1CC[C@H](C=O)[C@H](C(F)(F)F)C1